# Effects of one substituent, computed (isolated molecules, 298.15 K, ±0.6 kcal/mol)

## Bond dissociation enthalpy

substituent: molecule, product, bond dissociation enthalpy (kcal/mol)
methoxy: COc1c[nH]c2ccccc12, COc1c[nH]c2c[c]ccc12 + [H], 112.8
formyl: O=Cc1c[nH]c2ccccc12, O=Cc1c[nH]c2c[c]ccc12 + [H], 113.0
phenyl: c1ccc(-c2c[nH]c3ccccc23)cc1, [c]1ccc2c(-c3ccccc3)c[nH]c2c1 + [H], 113.0
methoxycarbonyl: COC(=O)c1c[nH]c2ccccc12, COC(=O)c1c[nH]c2c[c]ccc12 + [H], 113.0
trifluoromethyl: FC(F)(F)c1c[nH]c2ccccc12, FC(F)(F)c1c[nH]c2c[c]ccc12 + [H], 113.1

phenyl: Clc1ccc(CCc2ccccc2)cc1, [CH2]c1ccc(Cl)cc1 + [CH2]c1ccccc1, 66.2
acetamido: CC(=O)NCCc1ccc(Cl)cc1, [CH2]NC(C)=O + [CH2]c1ccc(Cl)cc1, 72.2
carboxy: O=C(O)CCc1ccc(Cl)cc1, [CH2]C(=O)O + [CH2]c1ccc(Cl)cc1, 74.1
H: CCc1ccc(Cl)cc1, [CH3] + [CH2]c1ccc(Cl)cc1, 77.3
acetoxy: CC(=O)OCCc1ccc(Cl)cc1, [CH2]OC(C)=O + [CH2]c1ccc(Cl)cc1, 77.5

## Deprotonation enthalpy

substituent: molecule, product, deprotonation enthalpy (kcal/mol)
methylsulfonyl: CS(=O)(=O)C(O)CC(=O)C[N+](=O)[O-], CS(=O)(=O)C(O)[CH-]C(=O)C[N+](=O)[O-], 329.2
4-chlorophenyl: O=C(CC(O)c1ccc(Cl)cc1)C[N+](=O)[O-], O=C([CH-]C(O)c1ccc(Cl)cc1)C[N+](=O)[O-], 335.0
hydroxymethyl: O=C(CC(O)CO)C[N+](=O)[O-], O=C([CH-]C(O)CO)C[N+](=O)[O-], 335.3
methyl: CC(O)CC(=O)C[N+](=O)[O-], CC(O)[CH-]C(=O)C[N+](=O)[O-], 341.6
H: O=C(CCO)C[N+](=O)[O-], O=C([CH-]CO)C[N+](=O)[O-], 342.3